Calculated conformers (isolated molecules, atoms numbered as in the SMILES, hydrogens last, ±0.4 kJ/mol)

O=S(=O)(Nc1cccnn1)[C@H]1CC[C@H]2CCCCN[C@@H]2C1

conformer: shape, energy above the lowest (kJ/mol)
- 1: O1-S2-N4-C5 174°; S2-N4-C5-C6 49°; O1-S2-C11-C12 -51°; S2 on C11 axial; C15 on C14 equatorial; N19 on C20 equatorial, 0.0
- 2: O1-S2-N4-C5 57°; S2-N4-C5-C6 -51°; O1-S2-C11-C12 64°; S2 on C11 axial; C15 on C14 equatorial; N19 on C20 equatorial, 0.1
- 3: O1-S2-N4-C5 -179°; S2-N4-C5-C6 49°; O1-S2-C11-C12 -178°, 1.0
- 4: O1-S2-N4-C5 -172°; S2-N4-C5-C6 -46°; O1-S2-C11-C12 -73°, 1.3
- 5: O1-S2-N4-C5 -46°; S2-N4-C5-C6 51°; O1-S2-C11-C12 52°, 5.5

O=S(=O)(Nc1cccnn1)[C@H]1CC[C@@H]2CCCCN[C@H]2C1

- 1: O1-S2-N4-C5 171°; S2-N4-C5-C6 49°; O1-S2-C11-C12 -54°; S2 on C11 equatorial; C15 on C14 equatorial; N19 on C20 equatorial, 0.0
- 2: O1-S2-N4-C5 172°; S2-N4-C5-C6 -43°; O1-S2-C11-C12 171°; S2 on C11 equatorial; C15 on C14 equatorial; N19 on C20 equatorial, 6.6
- 3: O1-S2-N4-C5 -173°; S2-N4-C5-C6 42°; O1-S2-C11-C12 61°; S2 on C11 equatorial; C15 on C14 equatorial; N19 on C20 equatorial, 8.7
- 4: O1-S2-N4-C5 164°; S2-N4-C5-C6 -140°; O1-S2-C11-C12 -71°; S2 on C11 equatorial; C15 on C14 equatorial; N19 on C20 equatorial, 14.8
- 5: O1-S2-N4-C5 35°; S2-N4-C5-C6 -141°; O1-S2-C11-C12 62°; S2 on C11 equatorial; C15 on C14 equatorial; N19 on C20 equatorial, 16.6

O=S(=O)(Nc1cccnn1)[C@H]1CC[C@@H]2CCCCN[C@@H]2C1

- 1: O1-S2-N4-C5 -58°; S2-N4-C5-C6 52°; O1-S2-C11-C12 172°; S2 on C11 equatorial; C15 on C14 equatorial; N19 on C20 axial, 0.0
- 2: O1-S2-N4-C5 -47°; S2-N4-C5-C6 52°; O1-S2-C11-C12 46°; S2 on C11 equatorial; C15 on C14 equatorial; N19 on C20 axial, 2.5
- 3: O1-S2-N4-C5 -40°; S2-N4-C5-C6 38°; O1-S2-C11-C12 -67°; S2 on C11 equatorial; C15 on C14 equatorial; N19 on C20 axial, 4.3
- 4: O1-S2-N4-C5 171°; S2-N4-C5-C6 -45°; O1-S2-C11-C12 175°; S2 on C11 equatorial; C15 on C14 equatorial; N19 on C20 axial, 4.9
- 5: O1-S2-N4-C5 -178°; S2-N4-C5-C6 51°; O1-S2-C11-C12 178°; S2 on C11 equatorial; C15 on C14 equatorial; N19 on C20 axial, 8.9